## Isomers (calculated, gas phase, 298.15 K)

### C10H19N5O (±0.3 kcal/mol)

{"isomer": "NN[C@@]1(NCc2cnc[nH]2)CCC[C@H]1CO", "delta_h_relative_to_the_lowest_isomer_listed_kcal_per_mol": 0.4}
{"isomer": "NN[C@@]1(NCc2cnc[nH]2)CCC[C@@H]1CO", "delta_h_relative_to_the_lowest_isomer_listed_kcal_per_mol": 0.0}

### C4H8O2S (±0.17 kcal/mol)

{"isomer": "O[C@@H](S)C[C@H]1CO1", "delta_h_relative_to_the_lowest_isomer_listed_kcal_per_mol": 0.2}
{"isomer": "O[C@@H](S)C[C@@H]1CO1", "delta_h_relative_to_the_lowest_isomer_listed_kcal_per_mol": 0.0}

### C10H17N2OPS (±0.7 kcal/mol)

{"isomer": "CCOC[P@@](C)c1ccc(NCS)nc1", "delta_h_relative_to_the_lowest_isomer_listed_kcal_per_mol": 1.6}
{"isomer": "CP(C)CC(=O)c1nnsc1C(C)(C)C", "delta_h_relative_to_the_lowest_isomer_listed_kcal_per_mol": 0.0}

### C9H19BN2O3S (±0.7 kcal/mol)

{"isomer": "CC(=O)[C@@H]1[C@@H](C)CS[C@@H](B(O)O)[C@]1(C)NN", "delta_h_relative_to_the_lowest_isomer_listed_kcal_per_mol": 11.4}
{"isomer": "CCOB(OC)[C@@H]1CC[C@](N)(NC(C)=O)S1", "delta_h_relative_to_the_lowest_isomer_listed_kcal_per_mol": 0.0}